**Bond dissociation enthalpies of CCC(Cc1cccs1)(OC)OC, computed (gas phase, 298.15 K, from a machine-learned potential, ±2 kJ/mol)**

bond  radicals formed                 bond dissociation enthalpy (kJ/mol)
C-H   CCC(Cc1cc[c]s1)(OC)OC + [H]     491
C-H   CCC(Cc1c[c]cs1)(OC)OC + [H]     483
C-H   CCC(Cc1[c]ccs1)(OC)OC + [H]     482
C-C   [CH2]C(CC)(OC)OC + [c]1cccs1    459
C-H   [CH2]CC(Cc1cccs1)(OC)OC + [H]   423
C-H   C[CH]C(Cc1cccs1)(OC)OC + [H]    416
C-H   [CH2]OC(CC)(Cc1cccs1)OC + [H]   404
C-C   [CH3] + [CH2]C(Cc1cccs1)(OC)OC  383
C-O   CC[C](Cc1cccs1)OC + C[O]        379
C-C   [CH2]C + CO[C](Cc1cccs1)OC      369
C-H   CCC([CH]c1cccs1)(OC)OC + [H]    360
C-O   CCC([O])(Cc1cccs1)OC + [CH3]    347
C-C   CC[C](OC)OC + [CH2]c1cccs1      309